## Deprotonation enthalpy by substituent (computed, isolated molecules, 298.15 K, from a machine-learned potential, ±0.6 kcal/mol)

substituent	molecule	product	deprotonation enthalpy (kcal/mol)
carbamoyl	C=CC(NC(=O)c1ccccc1)C(N)=O	C=CC([N-]C(=O)c1ccccc1)C(N)=O	339.2
acetamido	C=CC(NC(C)=O)NC(=O)c1ccccc1	C=CC([N-]C(=O)c1ccccc1)NC(C)=O	340.6
hydroxymethyl	C=CC(CO)NC(=O)c1ccccc1	C=CC(CO)[N-]C(=O)c1ccccc1	341.6
mercapto	C=CC(S)NC(=O)c1ccccc1	C=CC(S)[N-]C(=O)c1ccccc1	341.7
methylthio	C=CC(NC(=O)c1ccccc1)SC	C=CC([N-]C(=O)c1ccccc1)SC	344.4
phenyl	C=CC(NC(=O)c1ccccc1)c1ccccc1	C=CC([N-]C(=O)c1ccccc1)c1ccccc1	346.1
amino	C=CC(N)NC(=O)c1ccccc1	C=CC(N)[N-]C(=O)c1ccccc1	346.9
methoxycarbonyl	C=CC(NC(=O)c1ccccc1)C(=O)OC	C=CC([N-]C(=O)c1ccccc1)C(=O)OC	347.4
methoxy	C=CC(NC(=O)c1ccccc1)OC	C=CC([N-]C(=O)c1ccccc1)OC	347.7
aminomethyl	C=CC(CN)NC(=O)c1ccccc1	C=CC(CN)[N-]C(=O)c1ccccc1	348.5
cyclopropyl	C=CC(NC(=O)c1ccccc1)C1CC1	C=CC([N-]C(=O)c1ccccc1)C1CC1	348.6
ethyl	C=CC(CC)NC(=O)c1ccccc1	C=CC(CC)[N-]C(=O)c1ccccc1	349.5